**Electron affinities of radicals (calculated, isolated molecules, 298.15 K, from a machine-learned potential, ±0.02 eV)**

| radical | anion | electron affinity (eV) |
| --- | --- | --- |
| [C]#CCCCCN=[N+]=[N-] | [C-]#CCCCCN=[N+]=[N-] | 3.138 |